# Bond dissociation enthalpy by substituent, computed (isolated molecules, 298.15 K, from a machine-learned potential, ±0.5 kcal/mol)

substituent,molecule,product,bond dissociation enthalpy (kcal/mol)
mercapto,N#CC(CS)c1ccc(N)cc1,[C]#N + Nc1ccc([CH]CS)cc1,106.2
H,CC(C#N)c1ccc(N)cc1,C[CH]c1ccc(N)cc1 + [C]#N,106.8
phenoxy,N#CC(COc1ccccc1)c1ccc(N)cc1,[C]#N + Nc1ccc([CH]COc2ccccc2)cc1,107.2
propargyl,C#CCCC(C#N)c1ccc(N)cc1,C#CCC[CH]c1ccc(N)cc1 + [C]#N,108.1
phenyl,N#CC(Cc1ccccc1)c1ccc(N)cc1,[C]#N + Nc1ccc([CH]Cc2ccccc2)cc1,108.5
hydroxy,N#CC(CO)c1ccc(N)cc1,[C]#N + Nc1ccc([CH]CO)cc1,108.8
benzyl,N#CC(CCc1ccccc1)c1ccc(N)cc1,[C]#N + Nc1ccc([CH]CCc2ccccc2)cc1,108.9

substituent,molecule,product,bond dissociation enthalpy (kcal/mol)
dimethylamino,CN(C)c1ccc2c(O)c[nH]c2c1,CN(C)c1ccc2c(O)[c][nH]c2c1 + [H],109.4
amino,Nc1ccc2c(O)c[nH]c2c1,Nc1ccc2c(O)[c][nH]c2c1 + [H],109.9
methoxy,COc1ccc2c(O)c[nH]c2c1,COc1ccc2c(O)[c][nH]c2c1 + [H],111.2
mercapto,Oc1c[nH]c2cc(S)ccc12,Oc1[c][nH]c2cc(S)ccc12 + [H],111.8
fluoro,Oc1c[nH]c2cc(F)ccc12,Oc1[c][nH]c2cc(F)ccc12 + [H],112.4
ethynyl,C#Cc1ccc2c(O)c[nH]c2c1,C#Cc1ccc2c(O)[c][nH]c2c1 + [H],112.5
carboxy,O=C(O)c1ccc2c(O)c[nH]c2c1,O=C(O)c1ccc2c(O)[c][nH]c2c1 + [H],113.5
nitro,O=[N+]([O-])c1ccc2c(O)c[nH]c2c1,O=[N+]([O-])c1ccc2c(O)[c][nH]c2c1 + [H],114.4

substituent,molecule,product,bond dissociation enthalpy (kcal/mol)
hydroxy,NCCCc1cccc(O)c1,NCC[CH]c1cccc(O)c1 + [H],87.5
methoxy,COc1cccc(CCCN)c1,COc1cccc([CH]CCN)c1 + [H],88.3
ethyl,CCc1cccc(CCCN)c1,CCc1cccc([CH]CCN)c1 + [H],88.5
methoxycarbonyl,COC(=O)c1cccc(CCCN)c1,COC(=O)c1cccc([CH]CCN)c1 + [H],88.6
carboxy,NCCCc1cccc(C(=O)O)c1,NCC[CH]c1cccc(C(=O)O)c1 + [H],88.7
formyl,NCCCc1cccc(C=O)c1,NCC[CH]c1cccc(C=O)c1 + [H],88.8
cyano,N#Cc1cccc(CCCN)c1,N#Cc1cccc([CH]CCN)c1 + [H],88.9
acetamido,CC(=O)Nc1cccc(CCCN)c1,CC(=O)Nc1cccc([CH]CCN)c1 + [H],89.4